Calculated conformers (gas phase, atoms numbered as in the SMILES, hydrogens last, machine-learned potential, ±0.004 eV)

O=[N+]([O-])CNS(=O)(=O)Cc1ccccc1:

conformer: shape, relative energy (eV)
1: O1-N2-C4-N5 169°; N2-C4-N5-S6 91°; C4-N5-S6-O7 142°; N5-S6-C9-C10 -60°; S6-C9-C10-C11 -75°, 0.000
2: O1-N2-C4-N5 -166°; N2-C4-N5-S6 80°; C4-N5-S6-O7 -14°; N5-S6-C9-C10 -56°; S6-C9-C10-C11 -78°, 0.023
3: O1-N2-C4-N5 -160°; N2-C4-N5-S6 111°; C4-N5-S6-O7 31°; N5-S6-C9-C10 60°; S6-C9-C10-C11 -112°, 0.024
4: O1-N2-C4-N5 8°; N2-C4-N5-S6 90°; C4-N5-S6-O7 163°; N5-S6-C9-C10 -178°; S6-C9-C10-C11 -88°, 0.074

O=[N+]([O-])CS(=O)(=O)NCCl:

1: O1-N2-C4-S5 -48°; N2-C4-S5-O6 -177°; C4-S5-N8-C9 80°; S5-N8-C9-Cl10 -80°, 0.000
2: O1-N2-C4-S5 -58°; N2-C4-S5-O6 -22°; C4-S5-N8-C9 -65°; S5-N8-C9-Cl10 97°, 0.183
3: O1-N2-C4-S5 -68°; N2-C4-S5-O6 -52°; C4-S5-N8-C9 69°; S5-N8-C9-Cl10 136°, 0.191

15
O=[N+]([O-])CS(=O)(=O)NCCl conformer 1, 0.000 eV
O -0.251 -1.620 1.542
N -1.175 -1.690 0.743
O -2.114 -2.458 0.805
C -1.127 -0.774 -0.430
S -0.751 0.911 0.055
O -0.820 1.650 -1.159
O -1.555 1.194 1.188
N 0.802 0.943 0.544
C 1.865 0.989 -0.403
Cl 2.266 -0.612 -1.148
H -0.353 -1.134 -1.104
H -2.107 -0.767 -0.895
H 0.952 0.402 1.386
H 2.771 1.316 0.092
H 1.597 1.650 -1.216

15
O=[N+]([O-])CS(=O)(=O)NCCl conformer 2, 0.183 eV
O 1.857 -0.615 0.703
N 1.233 -1.608 0.370
O 1.521 -2.761 0.635
C 0.016 -1.393 -0.459
S -1.179 -0.313 0.356
O -0.893 -0.365 1.745
O -2.430 -0.696 -0.202
N -0.938 1.207 -0.164
C 0.246 1.960 0.098
Cl 1.405 1.899 -1.276
H 0.330 -0.949 -1.400
H -0.470 -2.352 -0.599
H -1.447 1.417 -1.010
H -0.000 3.007 0.229
H 0.748 1.561 0.972

15
O=[N+]([O-])CS(=O)(=O)NCCl conformer 3, 0.191 eV
O -1.509 -1.601 -0.014
N -0.661 -1.831 -0.868
O -0.801 -2.546 -1.840
C 0.653 -1.161 -0.685
S 0.511 0.619 -0.905
O -0.146 0.821 -2.146
O 1.821 1.088 -0.617
N -0.483 1.163 0.244
C -0.098 1.170 1.628
Cl -0.562 2.702 2.407
H 1.336 -1.525 -1.445
H 1.001 -1.370 0.322
H -1.460 1.006 0.040
H -0.587 0.378 2.187
H 0.982 1.088 1.692

O=[N+]([O-])CS(=O)(=O)NCc1ccccc1:

1: O1-N2-C4-S5 51°; N2-C4-S5-O6 177°; C4-S5-N8-C9 -78°; S5-N8-C9-C10 65°; N8-C9-C10-C11 69°, 0.000
2: O1-N2-C4-S5 -114°; N2-C4-S5-O6 -179°; C4-S5-N8-C9 -62°; S5-N8-C9-C10 -161°; N8-C9-C10-C11 -120°, 0.079
3: O1-N2-C4-S5 -68°; N2-C4-S5-O6 -52°; C4-S5-N8-C9 63°; S5-N8-C9-C10 180°; N8-C9-C10-C11 -83°, 0.085
4: O1-N2-C4-S5 -67°; N2-C4-S5-O6 -45°; C4-S5-N8-C9 -99°; S5-N8-C9-C10 -108°; N8-C9-C10-C11 -110°, 0.118

C#CCCS(=O)(=O)O:

1: C2-C3-C4-S5 -62°; C3-C4-S5-O6 -172°; C4-S5-O8-H14 -68°, 0.000
2: C2-C3-C4-S5 -179°; C3-C4-S5-O6 49°; C4-S5-O8-H14 -105°, 0.058
3: C2-C3-C4-S5 -179°; C3-C4-S5-O6 -70°; C4-S5-O8-H14 106°, 0.066
4: C2-C3-C4-S5 -81°; C3-C4-S5-O6 178°; C4-S5-O8-H14 96°, 0.119
5: C2-C3-C4-S5 -72°; C3-C4-S5-O6 -57°; C4-S5-O8-H14 -110°, 0.140

14
C#CCCS(=O)(=O)O conformer 1, 0.000 eV
C -0.770 0.513 -2.347
C -0.428 -0.283 -1.508
C 0.001 -1.223 -0.473
C -0.219 -0.712 0.951
S 0.711 0.758 1.308
O 0.586 1.051 2.689
O 1.984 0.627 0.684
O -0.119 1.877 0.565
H -1.080 1.189 -3.106
H -0.553 -2.155 -0.591
H 1.058 -1.445 -0.611
H 0.139 -1.446 1.671
H -1.262 -0.486 1.162
H -0.049 1.736 -0.394

14
C#CCCS(=O)(=O)O conformer 2, 0.058 eV
C 2.749 0.588 -1.692
C 1.640 0.657 -1.226
C 0.302 0.696 -0.643
C 0.002 -0.614 0.083
S -1.618 -0.634 0.786
O -2.545 -0.218 -0.204
O -1.791 -1.843 1.518
O -1.524 0.552 1.845
H 3.723 0.540 -2.110
H 0.229 1.530 0.056
H -0.442 0.857 -1.421
H 0.706 -0.806 0.890
H 0.019 -1.461 -0.603
H -1.449 0.156 2.722

14
C#CCCS(=O)(=O)O conformer 3, 0.066 eV
C 2.736 1.834 0.433
C 1.975 0.993 0.028
C 1.026 -0.015 -0.436
C -0.301 0.117 0.313
S -1.429 -1.124 -0.246
O -1.834 -0.826 -1.581
O -0.905 -2.395 0.101
O -2.676 -0.859 0.701
H 3.420 2.568 0.781
H 0.855 0.102 -1.506
H 1.436 -1.011 -0.275
H -0.767 1.084 0.133
H -0.173 -0.034 1.383
H -3.363 -0.435 0.172

14
C#CCCS(=O)(=O)O conformer 4, 0.119 eV
C -1.637 1.752 -1.321
C -1.242 1.219 -0.316
C -0.749 0.597 0.911
C 0.699 0.117 0.814
S 0.890 -1.456 0.021
O 2.283 -1.748 -0.039
O -0.042 -2.358 0.594
O 0.386 -1.186 -1.456
H -1.998 2.209 -2.209
H -0.805 1.327 1.719
H -1.388 -0.241 1.191
H 1.111 -0.060 1.808
H 1.338 0.825 0.292
H 1.154 -0.996 -2.008

CC(C)CS(=O)(=O)O:

1: C1-C2-C4-S5 69°; C2-C4-S5-O6 57°; C4-S5-O8-H18 110°, 0.000
2: C1-C2-C4-S5 66°; C2-C4-S5-O6 170°; C4-S5-O8-H18 -107°, 0.012
3: C1-C2-C4-S5 160°; C2-C4-S5-O6 -179°; C4-S5-O8-H18 113°, 0.016
4: C1-C2-C4-S5 -63°; C2-C4-S5-O6 70°; C4-S5-O8-H18 -107°, 0.060
5: C1-C2-C4-S5 -73°; C2-C4-S5-O6 174°; C4-S5-O8-H18 -106°, 0.067

18
CC(C)CS(=O)(=O)O conformer 1, 0.000 eV
C -1.327 -0.903 0.701
C -0.117 0.011 0.846
C 0.838 -0.524 1.908
C 0.657 0.165 -0.463
S -0.235 1.072 -1.692
O -0.572 2.342 -1.156
O -1.221 0.248 -2.315
O 0.913 1.309 -2.772
H -1.843 -0.992 1.656
H -1.012 -1.902 0.395
H -2.035 -0.534 -0.038
H -0.452 1.006 1.147
H 0.322 -0.634 2.861
H 1.221 -1.505 1.621
H 1.687 0.143 2.056
H 1.575 0.731 -0.310
H 0.903 -0.802 -0.903
H 0.698 0.770 -3.543

18
CC(C)CS(=O)(=O)O conformer 2, 0.012 eV
C 0.388 0.483 -1.481
C 0.557 0.623 0.026
C 0.382 2.076 0.453
C -0.431 -0.231 0.816
S -0.230 -1.982 0.645
O -1.066 -2.631 1.603
O 1.154 -2.278 0.546
O -0.867 -2.279 -0.786
H -0.629 0.748 -1.778
H 1.072 1.158 -1.994
H 0.589 -0.528 -1.826
H 1.561 0.293 0.299
H -0.618 2.435 0.200
H 1.103 2.711 -0.060
H 0.525 2.200 1.526
H -1.467 -0.009 0.558
H -0.308 -0.073 1.888
H -1.714 -2.716 -0.634

18
CC(C)CS(=O)(=O)O conformer 3, 0.016 eV
C -0.694 0.906 -1.711
C 0.040 0.070 -0.667
C 1.543 0.310 -0.750
C -0.520 0.412 0.713
S -0.242 -0.793 1.976
O -0.848 -0.322 3.168
O 1.112 -1.246 1.965
O -1.133 -2.002 1.441
H -0.307 0.697 -2.707
H -0.555 1.970 -1.515
H -1.764 0.698 -1.709
H -0.167 -0.984 -0.869
H 1.911 0.043 -1.740
H 1.762 1.366 -0.587
H 2.085 -0.271 -0.009
H -0.085 1.332 1.108
H -1.603 0.532 0.694
H -0.534 -2.718 1.200

18
CC(C)CS(=O)(=O)O conformer 4, 0.060 eV
C -1.606 -0.781 -0.383
C -0.856 0.152 0.561
C -0.317 -0.597 1.774
C 0.210 0.993 -0.152
S 1.536 0.088 -0.902
O 1.062 -0.633 -2.039
O 2.303 -0.551 0.106
O 2.422 1.292 -1.456
H -1.999 -0.245 -1.246
H -0.961 -1.576 -0.752
H -2.442 -1.238 0.145
H -1.568 0.900 0.922
H 0.239 0.064 2.438
H -1.147 -1.026 2.335
H 0.349 -1.404 1.478
H -0.233 1.573 -0.961
H 0.698 1.674 0.545
H 2.310 1.316 -2.413

COCCS(=O)(=O)O:

1: C1-O2-C3-C4 -175°; O2-C3-C4-S5 59°; C3-C4-S5-O6 177°; C4-S5-O8-H16 52°; hydrogen bond O8-H···O2 1.85 Å, 0.000
2: C1-O2-C3-C4 -79°; O2-C3-C4-S5 -60°; C3-C4-S5-O6 -50°; C4-S5-O8-H16 -54°; hydrogen bond O8-H···O2 1.89 Å, 0.076
3: C1-O2-C3-C4 -74°; O2-C3-C4-S5 -41°; C3-C4-S5-O6 86°; C4-S5-O8-H16 67°; hydrogen bond O8-H···O2 2.01 Å, 0.144
4: C1-O2-C3-C4 -178°; O2-C3-C4-S5 -178°; C3-C4-S5-O6 178°; C4-S5-O8-H16 104°, 0.186
5: C1-O2-C3-C4 180°; O2-C3-C4-S5 180°; C3-C4-S5-O6 65°; C4-S5-O8-H16 105°, 0.192

16
COCCS(=O)(=O)O conformer 1, 0.000 eV
C 0.500 -2.258 0.177
O 0.572 -0.891 -0.190
C 0.277 -0.037 0.904
C 0.245 1.393 0.412
S -0.977 1.612 -0.860
O -1.019 2.974 -1.251
O -2.157 0.936 -0.433
O -0.320 0.829 -2.055
H -0.500 -2.508 0.534
H 1.230 -2.482 0.957
H 0.729 -2.841 -0.709
H 1.046 -0.146 1.675
H -0.694 -0.304 1.328
H -0.048 2.064 1.217
H 1.200 1.716 0.003
H -0.082 -0.056 -1.710

16
COCCS(=O)(=O)O conformer 2, 0.076 eV
C -1.821 0.075 -1.027
O -0.633 0.831 -0.843
C 0.547 0.059 -1.018
C 0.881 -0.801 0.195
S 1.137 0.194 1.642
O 2.048 1.230 1.288
O 1.375 -0.641 2.762
O -0.301 0.806 1.847
H -1.929 -0.701 -0.266
H -1.827 -0.385 -2.017
H -2.652 0.769 -0.947
H 1.351 0.770 -1.188
H 0.441 -0.581 -1.898
H 0.110 -1.530 0.436
H 1.822 -1.327 0.033
H -0.549 1.233 1.002

16
COCCS(=O)(=O)O conformer 3, 0.144 eV
C -1.465 1.277 0.507
O -0.313 0.692 1.100
C 0.848 0.807 0.303
C 0.859 -0.119 -0.913
S 0.224 -1.747 -0.548
O -1.192 -1.693 -0.699
O 0.997 -2.722 -1.227
O 0.565 -1.907 0.984
H -1.269 2.323 0.261
H -1.772 0.731 -0.385
H -2.257 1.223 1.245
H 0.974 1.840 -0.036
H 1.680 0.554 0.955
H 0.236 0.245 -1.727
H 1.878 -0.244 -1.275
H 0.008 -1.262 1.458

16
COCCS(=O)(=O)O conformer 4, 0.186 eV
C -2.098 -0.313 1.820
O -1.626 0.197 0.591
C -0.241 -0.011 0.450
C 0.150 0.613 -0.875
S 1.862 0.409 -1.239
O 2.136 0.970 -2.520
O 2.616 0.762 -0.092
O 1.977 -1.173 -1.385
H -1.918 -1.389 1.893
H -1.610 0.184 2.663
H -3.165 -0.124 1.857
H 0.312 0.463 1.266
H -0.007 -1.081 0.455
H -0.413 0.180 -1.699
H -0.015 1.690 -0.860
H 2.040 -1.376 -2.326